Interaction energies, computed (gas phase, molecules kept rigid in the shapes that they have in contact, zero with the same shapes far apart, machine-learned potential, ±0.1 kcal/mol):

**CS[C@@H]1C[N@@]1[SiH3] and CF (fluoromethane), S···C**

distance (Å): interaction energy (kcal/mol)
- 3.37: -1.8
- 3.57: -3.1
- 3.77: -3.4
- 3.97: -3.2
- 4.17: -2.9
- 4.47: -2.2
- 4.77: -1.7
- 5.27: -1.0
- 5.77: -0.6
- 6.77: -0.3
- 7.77: -0.1
- 9.77: 0.0

**CC[C@@H](Cl)CO and C=C (ethylene), Cl···C**

- 3.35: -2.0
- 3.55: -3.1
- 3.75: -3.3
- 3.95: -3.2
- 4.15: -2.8
- 4.45: -2.2
- 4.75: -1.6
- 5.25: -0.9
- 5.75: -0.5
- 6.75: -0.1
- 7.75: 0.0
- 9.75: 0.0

**NCN=C=S and FC(F)F (fluoroform), S···C**

- 3.29: -3.0
- 3.49: -4.4
- 3.69: -4.8
- 3.89: -4.6
- 4.09: -4.1
- 4.39: -3.4
- 4.69: -2.6
- 5.19: -1.6
- 5.69: -1.0
- 6.69: -0.3
- 7.69: -0.1
- 9.69: 0.0

**Br (hydrogen bromide) and ClCl (chlorine), Br···Cl**

- 2.97: -0.5
- 3.17: -1.4
- 3.37: -1.7
- 3.57: -1.6
- 3.77: -1.3
- 4.07: -1.0
- 4.37: -0.7
- 4.87: -0.4
- 5.37: -0.2
- 6.37: -0.1
- 7.37: 0.0
- 9.37: 0.0